Bonds broken and formed, calculated (gas phase, 298.15 K, bond dissociation enthalpies in kJ/mol, ±2 kJ/mol):

C#CC1CCN(F)CC1 + N -> C#CN + FN1CCCCC1
Broken: C-C in C#CC1CCN(F)CC1 515, N-H in N 449
Formed: C-N in C#CN 505, C-H in FN1CCCCC1 416
ΔH = 964 - 921 = 43 kJ/mol

C#CN1CCC(N)CC1 + [H][H] -> N + C#CN1CCCCC1
Broken: N-C in C#CN1CCC(N)CC1 363, H-H in [H][H] 435
Formed: N-H in N 449, C-H in C#CN1CCCCC1 416
ΔH = 798 - 865 = -67 kJ/mol